Heart of single atoms of H and Li, H10Li10, calculated

Start (Å):
H -0.05 1.62 -0.00
Li 0.75 3.12 -0.04
H 2.14 3.99 -0.02
Li 3.81 3.91 0.07
H 5.06 2.86 0.07
Li 5.41 1.20 0.11
H 4.94 -0.20 -0.13
Li 3.86 -1.50 -0.07
H 2.74 -2.58 -0.02
Li 1.44 -3.74 0.12
H 0.32 -5.03 -0.06
Li -1.56 -3.91 0.02
H -2.64 -2.74 0.03
Li -3.96 -1.67 -0.03
H -4.97 -0.27 0.02
Li -5.41 1.15 -0.12
H -4.94 2.82 0.03
Li -3.76 3.89 -0.01
H -2.16 4.00 0.03
Li -0.74 3.27 -0.02

Relaxed: H10Li10
Energy released: 82 kcal/mol, ±2%

Heated to 2200 K, 1.5 ps at each temperature: H5Li6, H2Li2, 2 HLi and H

---

Spring of single atoms of Cl and Na, Na12Cl12

Start (Å):
Na 3.26 2.44 0.67
Na 1.09 3.79 1.18
Na -1.55 3.83 1.68
Na -3.44 2.20 2.19
Na -4.17 -0.34 2.81
Cl -3.06 -2.84 3.29
Cl -0.90 -4.07 3.99
Cl 1.76 -3.59 4.43
Cl 3.52 -1.79 5.00
Na 4.11 0.66 5.51
Cl 2.86 3.05 6.06
Na 0.43 3.93 6.65
Cl -2.12 3.49 7.31
Cl -3.80 1.60 7.75
Na -3.89 -1.00 8.23
Na -2.48 -3.21 8.81
Na -0.07 -4.00 9.24
Cl 2.42 -3.31 10.00
Cl 3.78 -1.20 10.55
Na 3.83 1.42 11.00
Cl 2.18 3.54 11.64
Cl -0.39 3.98 12.07
Na -2.61 3.03 12.68
Cl -4.16 0.88 13.32

Relaxed: Na12Cl12
Energy released: 869 kcal/mol, ±2%

Relaxed positions (Å):
Na (4.29, 0.08, 5.07); Na (1.95, 2.48, 3.81); Na (-0.90, 3.57, 6.03); Na (-1.34, 2.17, 9.48); Na (-1.92, -0.08, 6.52); Cl (-3.98, -1.39, 7.80); Cl (-1.22, -3.80, 9.27); Cl (-0.93, -2.50, 5.54); Cl (2.89, 0.15, 2.91); Na (1.08, -1.14, 4.38); Cl (0.90, 4.84, 4.54); Na (2.37, 4.63, 6.65); Cl (0.65, 3.54, 8.30); Cl (-2.96, 2.40, 7.28); Na (-4.57, 0.97, 8.78); Na (-2.68, -3.57, 7.16); Na (0.62, -2.54, 7.81); Cl (-0.23, -0.16, 8.74); Cl (2.69, -1.35, 6.58); Na (1.66, 1.13, 7.34); Cl (3.69, 2.45, 6.01); Cl (-0.03, 1.20, 5.11); Na (-2.24, -1.45, 10.01); Cl (-3.16, 0.88, 10.93)

Heated to 2200 K, 1.5 ps at each temperature: Na11Cl11 and NaCl

---

Table of single atoms of H and N, H18N4

Start (Å):
H -2.18 -1.39 -0.12
H -0.99 -1.40 0.07
H -0.12 -1.50 0.09
H 0.95 -1.42 -0.03
H 1.82 -1.48 0.04
H 2.17 -0.56 0.02
H 2.21 0.45 0.09
H 2.18 1.51 -0.10
H 1.18 1.43 0.01
H 0.04 1.45 0.02
H -0.88 1.36 0.01
H -2.03 1.45 -0.02
H -2.11 0.54 0.05
H -2.23 -0.35 -0.06
N -2.28 -1.46 -1.10
N -2.20 -1.40 -2.12
H -2.13 1.45 -1.16
H -2.18 1.43 -2.20
N 2.16 -1.43 -1.23
N 2.13 -1.42 -2.12
H 2.07 1.35 -1.12
H 2.16 1.39 -2.14

Relaxed: 9 H2 (hydrogen) and 2 N2 (nitrogen)
Energy released: 27.2 eV, ±2%

Relaxed positions (Å):
H (-4.07, -1.13, 0.36); H (-1.44, -2.23, 0.27); H (-0.73, -2.40, 0.11); H (2.00, -2.71, 0.96); H (2.45, -2.52, 0.41); H (4.03, -0.00, 0.14); H (4.13, 0.23, 0.83); H (3.30, 2.76, 0.59); H (2.92, 3.38, 0.74); H (0.05, 1.99, 0.40); H (-0.69, 1.94, 0.45); H (-3.65, 2.57, 1.24); H (-3.70, 1.93, 0.87); H (-3.94, -0.70, 0.96); N (-4.18, -2.38, -2.31); N (-4.02, -1.98, -3.31); H (-3.37, 1.41, -1.93); H (-3.27, 0.95, -2.51); N (3.81, -2.07, -2.27); N (3.74, -2.06, -3.37); H (3.14, 1.74, -2.58); H (3.27, 1.28, -3.15)